# Reaction energies (calculated, isolated molecules, 298.15 K, ±3 kJ/mol)

reaction,heat of reaction (kJ/mol),ΔG (kJ/mol)
CN(C)C1NC1[Si](C)(C)C + ClCl → CN(CCl)C1NC1[Si](C)(C)C + Cl,-143,-141